Computed proton affinities (gas phase, 298.15 K, machine-learned potential, ±0.5 kcal/mol)

**CS(=O)C(F)C[N+](=O)[O-]**

ion formed	atom	proton affinity (kcal/mol)
CS(=[OH+])C(F)C[N+](=O)[O-]	O	202.3

**CSC(F)CS(C)(=O)=O**

ion formed	atom	proton affinity (kcal/mol)
CSC(F)CS(C)(=O)=[OH+]	O	194.5
C[SH+]C(F)CS(C)(=O)=O	S	193.7

**CSCC(F)CC#N**

ion formed	atom	proton affinity (kcal/mol)
C[SH+]CC(F)CC#N	S	193.5
CSCC(F)CC#[NH+]	N	189.2

**Cc1ccc(CC(F)OC(F)(F)F)cc1**

ion formed	atom	proton affinity (kcal/mol)
Cc1ccc(CC(F)[OH+]C(F)(F)F)cc1	O	171.5